Geometry, calculated (gas phase, Å, at the energy minimum)

17
C8H6ClFO
H 0.640 1.747 -0.437
C -0.750 -1.210 0.503
C 0.195 -0.316 -0.003
H 3.192 -0.677 -1.708
Cl -3.142 -1.826 1.584
H -3.204 0.988 1.297
C -0.083 1.051 -0.040
O 1.841 -2.006 -0.142
H -1.519 2.577 0.413
C -1.962 -0.726 0.960
H 3.018 0.641 -0.522
C 2.486 -0.017 -1.212
H -0.522 -2.265 0.537
C -1.303 1.519 0.434
C 1.504 -0.879 -0.435
F 1.859 0.765 -2.163
C -2.251 0.636 0.933

Structure: O=C(CF)c1cccc(Cl)c1